# Computed geometry (isolated molecules, Å, at the energy minimum)

## C=C/C=C(/Cc1ccccc1)C(=O)O, C12H12O2

26
C=C/C=C(/Cc1ccccc1)C(=O)O
H -0.144 -4.686 0.225
O -0.075 -1.471 3.614
C -0.092 -2.718 0.998
C -0.002 1.186 1.037
H -0.027 -1.072 -0.373
H 2.183 1.326 -0.565
C -0.037 -0.248 1.530
H -0.876 1.708 1.430
H -2.089 1.360 -0.686
H -2.021 1.552 -3.146
C -0.048 -1.301 0.687
H -0.094 0.540 4.590
O -0.077 0.760 3.650
H 0.862 1.685 1.480
C -0.064 -0.430 3.003
C -1.099 1.500 -2.586
H -0.113 -3.022 2.032
C -0.109 -3.628 0.013
C 1.305 1.484 -2.517
H -0.087 -3.328 -1.027
C -1.136 1.394 -1.200
H 2.258 1.521 -3.025
H 0.154 1.632 -4.325
C 1.262 1.377 -1.132
C 0.042 1.331 -0.457
C 0.123 1.545 -3.248

Rotational constants (GHz): 1.077, 0.420, 0.338

## C=C/C=C(\Cc1ccccc1)C(=O)O, C12H12O2

26
C=C/C=C(\Cc1ccccc1)C(=O)O
C 1.177 1.279 1.397
C -2.017 -2.333 -1.510
H -3.630 -1.432 -2.604
C -0.842 0.180 -1.550
H 1.779 -0.010 -0.888
C 1.572 2.319 0.467
C 1.690 3.600 0.842
H 1.776 2.048 -0.560
O 0.332 -0.390 3.358
H -2.471 -3.313 -1.489
C -2.669 -1.276 -2.135
H -0.390 1.164 -1.563
C 0.612 -0.973 2.173
C 1.161 -0.647 -0.258
H 1.674 -1.601 -0.147
H 1.008 1.594 2.419
H -2.579 0.810 -2.638
C -2.078 -0.017 -2.153
C -0.178 -0.876 -0.925
H 1.985 4.366 0.141
H 1.490 3.903 1.861
C -0.779 -2.133 -0.908
C 1.004 -0.026 1.104
H -0.277 -2.951 -0.409
H 0.104 -1.113 3.954
O 0.548 -2.170 2.023

Rotational constants (GHz): 0.915, 0.501, 0.362

## C=C/C=C(\Cc1ccccc1)C(=O)[SiH3], C12H14OSi

28
C=C/C=C(\Cc1ccccc1)C(=O)[SiH3]
C 2.032 -0.843 3.194
C -2.292 -1.079 -1.146
H -1.631 3.368 -0.490
H 0.095 -1.676 3.606
H -0.617 -1.663 1.247
Si -0.677 3.213 -1.606
C 0.782 -0.835 -0.932
H 0.263 4.341 -1.646
C 1.229 -0.843 0.513
C 0.769 -1.309 2.843
H -2.128 1.040 -1.441
C -1.531 0.148 -1.271
C 0.397 1.631 -1.383
H -1.754 -2.007 -1.007
H -1.446 3.136 -2.866
O 1.612 1.779 -1.409
H 1.653 -0.691 -1.570
C -3.631 -1.099 -1.201
H 3.870 -0.003 2.471
C 2.889 -0.373 2.206
C 0.371 -1.306 1.512
H -4.197 -0.187 -1.336
H 3.148 0.010 0.106
H -4.184 -2.022 -1.111
C -0.189 0.281 -1.200
C 2.489 -0.371 0.874
H 0.336 -1.795 -1.186
H 2.343 -0.845 4.229

Rotational constants (GHz): 0.757, 0.424, 0.312

## C=C/C=C(/Cl)C(=O)C#N, C6H4ClNO

13
C=C/C=C(/Cl)C(=O)C#N
O -1.436 1.334 -0.742
Cl -1.169 -2.504 -0.303
H 2.867 1.807 1.111
C -1.622 0.140 -0.728
H 0.620 1.609 0.139
H 2.946 -0.030 1.307
N -3.919 -0.716 -1.689
C -0.657 -0.855 -0.215
H 1.149 -1.411 0.634
C 0.558 -0.566 0.300
C 1.166 0.736 0.456
C -2.897 -0.386 -1.258
C 2.394 0.844 0.987

Rotational constants (GHz): 2.292, 0.929, 0.661